Isomers, computed (isolated molecules, 298.15 K)

**C13H15FO4 (±0.03 eV)**

| isomer | relative enthalpy (eV) |
| --- | --- |
| C[C@H](Cc1ccc(F)cc1)OC(=O)CCC(=O)O | 0.000 |
| C[C@H](CCC(=O)O)OC(=O)Cc1ccc(F)cc1 | 0.078 |
| CC(=O)OCC(=O)O[C@H](C)Cc1ccc(F)cc1 | 0.482 |
| COC(=O)CC(=O)O[C@H](C)Cc1ccc(F)cc1 | 0.591 |

**C16H17N5O2 (±0.04 eV)**

| isomer | relative enthalpy (eV) |
| --- | --- |
| N#C[C@H]1CCCOC[C@H]1NC(=O)Nc1ccc2ccncc2n1 | 0.000 |
| C#CCN[C@H](C=O)C(C)(C)c1ccc2ncnnc2c1/C=N\O | 5.642 |

**C13H18ClFN2O3S2 (±0.014 eV)**

| isomer | relative enthalpy (eV) |
| --- | --- |
| NS(=O)(=O)[C@H]1[C@H](Cl)[C@@H]1/C=C\O[C@H]1CN[C@H]2S[C@]3(F)CCC[C@@]213 | 0.000 |
| NS(=O)(=O)[C@H]1[C@H](Cl)[C@H]1/C=C\O[C@H]1CN[C@H]2S[C@]3(F)CCC[C@@]213 | 0.168 |
| NS(=O)(=O)[C@H]1[C@H](Cl)[C@H]1/C=C/O[C@H]1CN[C@H]2S[C@@]3(F)CCC[C@]213 | 1.253 |